Isomers of C13H25NO3, calculated (gas phase, 298.15 K, machine-learned potential, ±0.012 eV)

isomer: enthalpy above the lowest of these (eV)
CO[C@H]1CC[C@H](CN[C@H]2CCC[C@H](C)O2)OC1: 0.016
CO[C@H]1CC[C@H](CN[C@H]2CCC[C@@H](C)O2)OC1: 0.000